**Computed geometry (gas phase, Å, at the energy minimum)**

O=[N+]([O-])c1cccc(/C=N\O)c1, C7H6N2O3:

18
O=[N+]([O-])c1cccc(/C=N\O)c1
C 0.52 0.58 -0.03
H -1.33 -0.95 -2.43
C -0.94 -0.73 -1.45
H -2.12 -2.25 -0.45
C 0.08 -0.16 1.07
H 1.82 1.70 1.30
C -1.39 -1.46 -0.36
O -0.83 -1.62 3.15
C 0.00 0.28 -1.30
N -1.32 -1.91 2.06
C 1.52 1.62 0.26
O -2.15 -2.79 1.88
N 2.13 2.47 -0.47
C -0.86 -1.15 0.89
H 0.45 0.04 2.06
O 1.77 2.40 -1.82
H 0.33 0.83 -2.16
H 2.31 3.10 -2.20

Rotational constants (GHz): 2.418, 0.508, 0.420

O=[N+]([O-])c1cccc(Cn2cnnn2)c1, C8H7N5O2:

22
O=[N+]([O-])c1cccc(Cn2cnnn2)c1
N 3.64 -1.59 -1.13
C 2.42 -1.32 -1.52
C -1.76 0.15 1.97
H -2.45 -0.00 2.78
N 4.12 -0.44 -0.58
N 3.23 0.49 -0.63
C -0.02 0.51 -0.20
H -1.72 -0.04 -1.42
N -3.57 -0.45 0.41
H -0.08 0.68 3.19
H 0.44 0.44 -2.30
N 2.14 -0.04 -1.23
C -0.43 0.52 2.18
C -1.33 0.13 -0.43
O -4.30 -0.57 1.38
H 1.73 -1.99 -1.99
H 1.45 1.00 1.28
C 0.43 0.71 1.11
C -2.18 -0.04 0.66
C 0.92 0.72 -1.36
H 1.22 1.77 -1.44
O -3.90 -0.63 -0.75

Rotational constants (GHz): 1.636, 0.291, 0.268

O=[N+]([O-])c1cccc(NO)c1, C6H6N2O3:

17
O=[N+]([O-])c1cccc(NO)c1
H -3.82 0.81 -0.26
O -3.31 0.07 0.08
H 0.57 1.38 2.51
H -2.34 -0.92 -1.30
N -2.23 -0.02 -0.84
C -0.82 0.73 1.01
H -1.68 1.13 1.52
C -0.98 0.07 -0.20
C 1.37 -0.32 -0.27
C 0.45 0.87 1.56
H 0.03 -0.99 -1.79
O 3.63 -0.73 -0.45
H 2.56 0.43 1.34
C 1.57 0.34 0.93
N 2.53 -0.89 -0.97
C 0.13 -0.47 -0.85
O 2.33 -1.50 -2.01

Rotational constants (GHz): 2.568, 0.671, 0.535

O=[N+]([O-])c1cccc(O)c1/N=N/c1cncn1C(F)F, C10H7F2N5O3:

27
O=[N+]([O-])c1cccc(O)c1/N=N/c1cncn1C(F)F
N -0.61 3.75 2.12
O -0.17 -2.06 1.39
F -3.69 1.12 1.15
N -1.64 1.81 1.85
C 0.75 -2.93 -1.57
C 0.43 -1.83 -0.81
H 3.22 -1.53 -3.45
C 2.44 -1.63 -2.71
H -2.46 3.33 3.10
C 2.10 -0.52 -1.94
H -2.24 -0.17 1.62
C -2.64 0.79 1.93
O -1.74 -2.11 -0.11
H 2.40 1.28 -1.52
H 2.02 -3.68 -3.13
C 1.76 -2.82 -2.53
H 1.07 3.31 0.86
H 0.22 -3.86 -1.41
F -3.09 0.73 3.19
N 0.83 0.61 -0.30
N -0.23 0.61 0.38
C -0.48 1.76 1.08
O 2.76 0.64 -2.15
C 0.13 2.98 1.27
C -1.66 3.03 2.44
N -0.57 -2.01 0.24
C 1.08 -0.59 -0.98

Rotational constants (GHz): 0.622, 0.229, 0.179

O=[N+]([O-])c1cccc(Oc2csc(C(F)F)c2)c1, C11H7F2NO3S:

25
O=[N+]([O-])c1cccc(Oc2csc(C(F)F)c2)c1
H -2.78 -0.00 -3.74
H -3.26 -0.60 -1.38
H -0.42 0.41 -4.46
O 1.93 0.52 -4.09
C 1.47 1.36 3.71
H 0.93 -0.39 -0.48
C -1.21 -0.52 -0.79
C -2.25 -0.42 -1.71
C -0.20 -1.84 2.19
C -0.09 0.47 1.92
C -0.67 0.15 -3.44
F 2.77 1.03 3.91
N 1.73 0.28 -2.91
C -1.98 -0.09 -3.03
C -0.64 -0.77 1.48
S 0.89 -1.36 3.42
C 0.76 0.29 2.97
O -1.58 -0.88 0.48
H -0.46 -2.87 2.05
C 0.10 -0.30 -1.17
C 0.34 0.03 -2.50
H -0.32 1.43 1.48
O 2.59 0.23 -2.05
H 1.43 2.31 3.19
F 0.93 1.54 4.95

Rotational constants (GHz): 0.652, 0.197, 0.168

O=[N+]([O-])c1cccc(Sc2nnon2)n1, C6H3N5O3S:

18
O=[N+]([O-])c1cccc(Sc2nnon2)n1
N -1.68 -0.28 -1.88
H -3.22 1.02 -0.11
C -1.76 1.37 1.46
N -0.00 0.05 -0.24
N 2.68 -2.61 -1.01
S 2.09 0.26 1.40
O -0.83 -0.80 -2.57
C 0.40 0.50 0.94
H -0.07 1.50 2.79
N 2.11 -2.12 -0.01
C -0.44 1.17 1.84
O -2.86 -0.14 -2.17
C 2.56 -0.82 0.12
O 3.52 -1.63 -1.55
C -2.20 0.90 0.23
H -2.44 1.89 2.12
C -1.27 0.25 -0.55
N 3.41 -0.51 -0.81

Rotational constants (GHz): 0.849, 0.438, 0.306